## Computed bond dissociation enthalpy by substituent (isolated molecules, 298.15 K, machine-learned potential, ±0.02 eV)

substituent: molecule | product | bond dissociation enthalpy (eV)
nitro: O=Cc1cccc([N+](=O)[O-])c1 | O=Cc1c[c]cc([N+](=O)[O-])c1 + [H] | 4.932
vinyl: C=Cc1cccc(C=O)c1 | C=Cc1c[c]cc(C=O)c1 + [H] | 4.897
isopropyl: CC(C)c1cccc(C=O)c1 | CC(C)c1c[c]cc(C=O)c1 + [H] | 4.892
H: benzaldehyde, O=Cc1ccccc1 | O=Cc1c[c]ccc1 + [H] | 4.895
chloro: O=Cc1cccc(Cl)c1 | O=Cc1c[c]cc(Cl)c1 + [H] | 4.904
mercapto: O=Cc1cccc(S)c1 | O=Cc1c[c]cc(S)c1 + [H] | 4.905
methoxycarbonyl: COC(=O)c1cccc(C=O)c1 | COC(=O)c1c[c]cc(C=O)c1 + [H] | 4.907
ethynyl: C#Cc1cccc(C=O)c1 | C#Cc1c[c]cc(C=O)c1 + [H] | 4.905
methylsulfonyl: CS(=O)(=O)c1cccc(C=O)c1 | CS(=O)(=O)c1c[c]cc(C=O)c1 + [H] | 4.919
cyano: N#Cc1cccc(C=O)c1 | N#Cc1c[c]cc(C=O)c1 + [H] | 4.926
carboxy: O=Cc1cccc(C(=O)O)c1 | O=Cc1c[c]cc(C(=O)O)c1 + [H] | 4.913
cyclopropyl: O=Cc1cccc(C2CC2)c1 | O=Cc1c[c]cc(C2CC2)c1 + [H] | 4.887

substituent: molecule, product, bond dissociation enthalpy (eV)
mercapto: CC(=O)c1cccc(NC(=O)CS)c1, CC(=O)c1[c]ccc(NC(=O)CS)c1 + [H], 4.886
nitro: CC(=O)c1cccc(NC(=O)C[N+](=O)[O-])c1, CC(=O)c1[c]ccc(NC(=O)C[N+](=O)[O-])c1 + [H], 4.892
trifluoromethyl: CC(=O)c1cccc(NC(=O)CC(F)(F)F)c1, CC(=O)c1[c]ccc(NC(=O)CC(F)(F)F)c1 + [H], 4.890
aminomethyl: CC(=O)c1cccc(NC(=O)CCN)c1, CC(=O)c1[c]ccc(NC(=O)CCN)c1 + [H], 4.878
dimethylamino: CC(=O)c1cccc(NC(=O)CN(C)C)c1, CC(=O)c1[c]ccc(NC(=O)CN(C)C)c1 + [H], 4.883
carbamoyl: CC(=O)c1cccc(NC(=O)CC(N)=O)c1, CC(=O)c1[c]ccc(NC(=O)CC(N)=O)c1 + [H], 4.895
methyl: CCC(=O)Nc1cccc(C(C)=O)c1, CCC(=O)Nc1cc[c]c(C(C)=O)c1 + [H], 4.888
bromo: CC(=O)c1cccc(NC(=O)CBr)c1, CC(=O)c1[c]ccc(NC(=O)CBr)c1 + [H], 4.887
cyclopropyl: CC(=O)c1cccc(NC(=O)CC2CC2)c1, CC(=O)c1[c]ccc(NC(=O)CC2CC2)c1 + [H], 4.884
fluoro: CC(=O)c1cccc(NC(=O)CF)c1, CC(=O)c1[c]ccc(NC(=O)CF)c1 + [H], 4.887
H: CC(=O)Nc1cccc(C(C)=O)c1, CC(=O)Nc1cc[c]c(C(C)=O)c1 + [H], 4.887
ethynyl: C#CCC(=O)Nc1cccc(C(C)=O)c1, C#CCC(=O)Nc1cc[c]c(C(C)=O)c1 + [H], 4.886

2-oxopropyl: CC(=O)CC(N)(C#N)CO, CC(=O)CC([NH])(C#N)CO + [H], 4.509
methyl: CC(N)(C#N)CO, CC([NH])(C#N)CO + [H], 4.485
bromo: N#CC(N)(Br)CO, N#CC([NH])(Br)CO + [H], 4.493
trifluoromethyl: N#CC(N)(CO)C(F)(F)F, N#CC([NH])(CO)C(F)(F)F + [H], 4.626
isopropenyl: C=C(C)C(N)(C#N)CO, C=C(C)C([NH])(C#N)CO + [H], 4.495
H: N#CC(N)CO, N#CC([NH])CO + [H], 4.470
ethynyl: C#CC(N)(C#N)CO, C#CC([NH])(C#N)CO + [H], 4.528
4-chlorophenyl: N#CC(N)(CO)c1ccc(Cl)cc1, N#CC([NH])(CO)c1ccc(Cl)cc1 + [H], 4.521